**Computed vibrations (isolated molecules, harmonic)**

Cc1ccc(/C=C(/O)CC#N)cc1, C11H11NO

Vibrational wavenumbers, cm⁻¹: 20, 44, 47, 76, 125, 144, 194, 295, 329, 339, 368, 388, 402, 416, 426, 476, 516, 582, 627, 655, 727, 784, 815, 847, 858, 864, 904, 943, 964, 973, 992, 1009, 1040, 1065, 1134, 1183, 1206, 1224, 1228, 1246, 1301, 1317, 1333, 1345, 1418, 1435, 1445, 1464, 1496, 1500, 1555, 1613, 1664, 1726, 2300, 3039, 3071, 3106, 3129, 3132, 3135, 3168, 3173, 3185, 3190, 3826
Zero-point energy: 505.7 kJ/mol
Entropy at 298.15 K (vibrations below 60 cm^-1 counted as 60): 468.8 J/(mol K)
Rotational constants (GHz): 1.589, 0.436, 0.356

Cc1ccc(/C=C(\O)CC#N)cc1, C11H11NO

Vibrational wavenumbers, cm⁻¹: 14, 40, 56, 93, 101, 130, 189, 295, 306, 337, 358, 386, 412, 441, 488, 500, 523, 588, 631, 650, 726, 793, 801, 834, 862, 878, 918, 962, 973, 979, 991, 1009, 1040, 1066, 1132, 1149, 1205, 1230, 1232, 1248, 1306, 1329, 1331, 1356, 1419, 1425, 1441, 1471, 1495, 1502, 1554, 1612, 1664, 1732, 2307, 3040, 3056, 3096, 3107, 3129, 3164, 3170, 3182, 3188, 3193, 3766
Zero-point energy: 506.0 kJ/mol
Entropy at 298.15 K (vibrations below 60 cm^-1 counted as 60): 468.9 J/(mol K)
Rotational constants (GHz): 2.173, 0.357, 0.319

Cc1ccc(/C=C(\O)CN)cc1, C10H13NO

Vibrational wavenumbers, cm⁻¹: 20, 41, 61, 100, 127, 196, 270, 285, 303, 335, 366, 381, 414, 492, 534, 585, 647, 679, 695, 727, 780, 813, 851, 853, 856, 865, 907, 964, 990, 993, 1008, 1040, 1063, 1066, 1136, 1157, 1196, 1207, 1235, 1247, 1308, 1320, 1348, 1386, 1410, 1416, 1417, 1448, 1496, 1501, 1502, 1554, 1612, 1658, 1663, 1750, 3033, 3036, 3078, 3101, 3125, 3162, 3168, 3169, 3180, 3238, 3516, 3610, 3643
Zero-point energy: 558.3 kJ/mol
Entropy at 298.15 K (vibrations below 60 cm^-1 counted as 60): 452.8 J/(mol K)
Rotational constants (GHz): 3.244, 0.389, 0.354

Cc1ccc(/C=C(/O)C[SiH3])cc1, C10H14OSi

Vibrational wavenumbers, cm⁻¹: 9, 38, 61, 77, 98, 132, 164, 198, 300, 332, 343, 394, 416, 422, 471, 515, 530, 540, 587, 600, 653, 724, 779, 788, 802, 836, 852, 859, 878, 916, 944, 964, 966, 972, 986, 1008, 1039, 1064, 1130, 1131, 1202, 1205, 1216, 1228, 1244, 1284, 1316, 1342, 1417, 1426, 1436, 1463, 1496, 1501, 1555, 1611, 1663, 1712, 2247, 2250, 2273, 3038, 3042, 3104, 3117, 3125, 3127, 3166, 3169, 3183, 3194, 3822
Zero-point energy: 548.4 kJ/mol
Entropy at 298.15 K (vibrations below 60 cm^-1 counted as 60): 480.9 J/(mol K)
Rotational constants (GHz): 1.648, 0.399, 0.333

Cc1ccc(/C=C(\O)C[SiH3])cc1, C10H14OSi

Vibrational wavenumbers, cm⁻¹: 18, 33, 48, 65, 96, 116, 172, 192, 291, 304, 344, 395, 414, 465, 507, 519, 528, 556, 608, 650, 671, 725, 756, 788, 796, 834, 857, 861, 883, 920, 943, 964, 971, 971, 990, 1008, 1039, 1065, 1131, 1146, 1162, 1203, 1212, 1226, 1247, 1312, 1332, 1356, 1397, 1418, 1436, 1447, 1496, 1501, 1553, 1610, 1663, 1715, 2246, 2254, 2273, 3038, 3039, 3105, 3109, 3128, 3164, 3168, 3181, 3186, 3188, 3765
Zero-point energy: 548.9 kJ/mol
Entropy at 298.15 K (vibrations below 60 cm^-1 counted as 60): 482.1 J/(mol K)
Rotational constants (GHz): 2.700, 0.313, 0.295